Relaxed molecules: calculated positions (Å); atoms in no particular order

16
C5H8O3
H 1.121 1.064 -2.083
C -0.785 -0.698 0.495
O -1.457 -0.907 -0.748
O 2.403 0.422 0.566
C 1.391 0.368 -0.103
H -0.494 1.360 0.076
H 2.392 -0.163 -1.900
C -2.239 -0.611 0.417
O 0.245 0.880 1.940
C 0.046 0.558 0.593
H -2.702 0.367 0.415
H -2.843 -1.431 0.776
H -0.338 -1.586 0.929
H 0.655 -0.608 -1.860
H 1.204 0.849 2.073
C 1.399 0.135 -1.582

SMILES: CC(=O)[C@H](O)[C@H]1CO1

14
C6H7N
H -1.229 -0.003 -1.548
N 2.927 -0.030 -1.567
C -0.019 -0.723 0.162
H -1.890 -1.248 1.215
H 0.049 1.743 1.405
C 0.947 0.401 0.059
C 2.051 0.182 -0.840
C -1.146 -0.810 -0.836
H -1.411 -1.787 -1.209
C -1.430 -0.488 0.604
H 1.592 2.342 0.567
C 0.858 1.564 0.714
H 0.429 -1.667 0.440
H -1.730 0.523 0.834

SMILES: C=C(C#N)C1CC1